Geometry and vibrations, calculated (gas phase, Å, at the energy minimum)

CS(=O)(=O)c1cccc(F)n1, C6H6FNO2S

17
CS(=O)(=O)c1cccc(F)n1
O -1.828 -1.030 1.843
H 3.121 -0.948 -1.726
H -2.307 1.723 2.273
O -2.734 0.198 -0.117
C 2.152 -0.764 -1.290
C 2.049 -0.351 0.035
S -1.706 0.005 0.863
C -1.406 1.527 1.695
F 3.170 -0.183 0.730
N 0.935 -0.106 0.672
H -0.546 1.401 2.346
C -0.241 -0.648 -1.360
H -1.193 -0.730 -1.862
C 0.973 -0.913 -1.995
H -1.243 2.309 0.960
H 0.993 -1.228 -3.028
C -0.188 -0.262 -0.036

Harmonic vibrations (cm^-1): 39, 110, 152, 201, 224, 276, 296, 298, 368, 450, 470, 505, 541, 570, 644, 686, 740, 784, 826, 915, 926, 978, 987, 1009, 1014, 1092, 1156, 1172, 1208, 1301, 1323, 1350, 1381, 1452, 1456, 1467, 1487, 1625, 1638, 3066, 3171, 3187, 3207, 3231, 3234
Zero-point energy: 312 kJ/mol
Entropy at 298.15 K (vibrations below 60 cm^-1 counted as 60): 407.6 J/(mol K)
Rotational constants (GHz): 1.930, 0.686, 0.568

CS(=O)(=O)c1cccc(N)n1, C6H8N2O2S

19
CS(=O)(=O)c1cccc(N)n1
H 2.401 0.785 1.166
H 3.244 -0.544 2.023
C -2.190 -0.736 -0.444
S 1.646 -1.354 0.571
C -0.869 1.213 -0.903
C -2.112 0.551 -0.928
N 0.234 0.634 -0.437
C -1.042 -1.353 0.063
C 2.283 -0.156 1.695
O 2.535 -1.434 -0.548
H -1.431 2.842 -1.985
H -1.040 -2.353 0.466
O 1.301 -2.539 1.301
H 0.193 2.804 -1.512
C 0.119 -0.612 0.024
H -2.985 1.057 -1.314
N -0.752 2.518 -1.320
H -3.133 -1.262 -0.452
H 1.600 -0.061 2.535

Harmonic vibrations (cm^-1): 42, 109, 153, 200, 208, 272, 297, 300, 360, 383, 434, 457, 500, 528, 541, 575, 652, 692, 744, 783, 818, 904, 916, 976, 983, 1004, 1005, 1074, 1113, 1163, 1184, 1214, 1327, 1346, 1361, 1376, 1455, 1462, 1469, 1503, 1614, 1637, 1663, 3065, 3170, 3186, 3191, 3207, 3236, 3586, 3704
Zero-point energy: 378 kJ/mol
Entropy at 298.15 K (vibrations below 60 cm^-1 counted as 60): 415.4 J/(mol K)
Rotational constants (GHz): 1.925, 0.703, 0.580